Bond dissociation enthalpy by substituent (computed, isolated molecules, 298.15 K, machine-learned potential, ±2 kJ/mol)

substituent: molecule | product | bond dissociation enthalpy (kJ/mol)
- tert-butyl: CC(C)(C)c1ccc(C(=O)O)cc1 | CC(C)(C)c1[c]cc(C(=O)O)cc1 + [H] | 467.3
- dimethylphosphoryl: CP(C)(=O)c1ccc(C(=O)O)cc1 | CP(C)(=O)c1[c]cc(C(=O)O)cc1 + [H] | 467.7
- phenyl: O=C(O)c1ccc(-c2ccccc2)cc1 | O=C(O)c1c[c]c(-c2ccccc2)cc1 + [H] | 472.2
- dimethoxyphosphoryl: COP(=O)(OC)c1ccc(C(=O)O)cc1 | COP(=O)(OC)c1[c]cc(C(=O)O)cc1 + [H] | 475.4
- mercapto: O=C(O)c1ccc(S)cc1 | O=C(O)c1c[c]c(S)cc1 + [H] | 475.8
- propynyl: CC#Cc1ccc(C(=O)O)cc1 | CC#Cc1[c]cc(C(=O)O)cc1 + [H] | 477.6
- carboxy: O=C(O)c1ccc(C(=O)O)cc1 | O=C(O)c1[c]cc(C(=O)O)cc1 + [H] | 478.0
- methylsulfonyl: CS(=O)(=O)c1ccc(C(=O)O)cc1 | CS(=O)(=O)c1[c]cc(C(=O)O)cc1 + [H] | 480.1
- cyano: N#Cc1ccc(C(=O)O)cc1 | N#Cc1[c]cc(C(=O)O)cc1 + [H] | 480.7
- methylsulfonyloxy: CS(=O)(=O)Oc1ccc(C(=O)O)cc1 | CS(=O)(=O)Oc1[c]cc(C(=O)O)cc1 + [H] | 481.2
- azidocarbonyl: [N-]=[N+]=NC(=O)c1ccc(C(=O)O)cc1 | [N-]=[N+]=NC(=O)c1[c]cc(C(=O)O)cc1 + [H] | 482.3
- sulfooxy: O=C(O)c1ccc(OS(=O)(=O)O)cc1 | O=C(O)c1c[c]c(OS(=O)(=O)O)cc1 + [H] | 482.4
- fluoro: O=C(O)c1ccc(F)cc1 | O=C(O)c1c[c]c(F)cc1 + [H] | 483.7